Geometry, calculated (gas phase, Å, at the energy minimum):

22
C8H8N2O4
O -3.07 -1.02 1.31
H 4.00 -0.69 -3.12
H -3.03 -0.41 4.35
N -0.89 0.97 0.24
O 1.70 -0.46 -1.88
C 0.88 -0.20 -0.80
O 2.44 1.67 -1.91
C 2.47 0.57 -2.36
C 0.95 -1.03 0.30
C -2.76 -0.34 2.25
H 2.69 -0.38 -4.25
C -0.07 0.81 -0.79
H 3.88 0.91 -3.91
C 3.32 0.08 -3.49
C -3.57 -0.07 3.47
H 1.67 -1.84 0.34
H -0.17 1.50 -1.62
H -3.73 1.00 3.57
H -4.52 -0.59 3.39
N 0.13 -0.88 1.34
C -0.74 0.11 1.24
O -1.56 0.30 2.32

Structure: CC(=O)Oc1cnc(OC(C)=O)nc1

16
C6H5BrN2O2
C 0.93 -1.66 -0.45
O -0.11 -1.86 -1.01
C -1.82 2.15 0.31
C 2.12 -2.56 -0.39
H -2.43 1.09 2.08
O 1.17 -0.50 0.25
C 0.13 0.39 0.26
Br -3.22 3.40 0.34
N 0.15 1.30 -0.71
H 2.34 -2.80 0.65
H 2.98 -2.04 -0.80
N -0.73 0.27 1.26
C -0.84 2.19 -0.68
H 1.91 -3.46 -0.95
H -0.86 2.94 -1.45
C -1.72 1.16 1.28

Structure: CC(=O)Oc1ncc(Br)cn1